Calculated bond strengths (gas phase, 298.15 K, some bonds left out, from a machine-learned potential, ±0.5 kcal/mol):

C=CC(O)C(=O)OCCC

bond,radicals formed,bond dissociation enthalpy (kcal/mol)
C-H,[CH]=CC(O)C(=O)OCCC + [H],112.0
O-H,C=CC([O])C(=O)OCCC + [H],110.8
C-H,C=[C]C(O)C(=O)OCCC + [H],110.5
C-H,[CH2]CCOC(=O)C(O)C=C + [H],101.8
C-H,C=CC(O)C(=O)OC[CH]C + [H],100.1
C-H,C=CC(O)C(=O)O[CH]CC + [H],99.5
C-O,C=CC(O)C([O])=O + [CH2]CC,93.2
C-C,[CH2]COC(=O)C(O)C=C + [CH3],90.8
C-C,[CH2]OC(=O)C(O)C=C + [CH2]C,90.1
C-C,[CH]=C + CCCOC(=O)[CH]O,85.9
C-O,C=C[CH]C(=O)OCCC + [OH],77.3
C-H,C=C[C](O)C(=O)OCCC + [H],74.8
C-C,C=C[CH]O + CCCO[C]=O,74.3

C#CCC(N)CCN

bond,radicals formed,bond dissociation enthalpy (kcal/mol)
C-H,[C]#CCC(N)CCN + [H],132.5
C-C,[C]#C + [CH2]C(N)CCN,126.2
N-H,C#CCC([NH])CCN + [H],101.0
C-H,C#CCC(N)[CH]CN + [H],99.9
N-H,C#CCC(N)CC[NH] + [H],99.5
C-H,C#CCC(N)C[CH]N + [H],91.8
C-H,C#CC[C](N)CCN + [H],91.7
C-H,C#C[CH]C(N)CCN + [H],89.4
C-N,C#CC[CH]CCN + [NH2],87.5
C-N,C#CCC(N)C[CH2] + [NH2],85.3
C-C,C#CC[CH]N + [CH2]CN,83.7
C-C,C#CCC([CH2])N + [CH2]N,82.7
C-C,C#C[CH2] + N[CH]CCN,73.0

C#CC1CC(C(=O)O)CCC1SC

bond,radicals formed,bond dissociation enthalpy (kcal/mol)
C-H,[C]#CC1CC(C(=O)O)CCC1SC + [H],133.1
C-C,[C]#C + CSC1[CH]CC(C(=O)O)CC1,122.8
O-H,C#CC1CC(C([O])=O)CCC1SC + [H],109.2
C-O,C#CC1CC([C]=O)CCC1SC + [OH],109.1
C-H,C#CC1[CH]C(C(=O)O)CCC1SC + [H],101.0
C-H,C#CC1CC(C(=O)O)[CH]CC1SC + [H],99.6
C-H,C#CC1CC(C(=O)O)C[CH]C1SC + [H],98.3
C-H,C#CC1CC(C(=O)O)CCC1S[CH2] + [H],93.6
C-H,C#CC1CC(C(=O)O)CC[C]1SC + [H],92.4
C-C,C#CC1C[CH]CCC1SC + O=[C]O,92.1
C-H,C#CC1C[C](C(=O)O)CCC1SC + [H],91.7
C-H,C#C[C]1CC(C(=O)O)CCC1SC + [H],85.5
C-S,C#CC1CC(C(=O)O)CCC1[S] + [CH3],73.5
C-S,C#CC1[CH]CCC(C(=O)O)C1 + C[S],73.0